**Calculated bond dissociation enthalpies (isolated molecules, 298.15 K, ±2 kJ/mol)**

OCCC=CCC(F)(F)F

| bond | radicals formed | bond dissociation enthalpy (kJ/mol) |
| --- | --- | --- |
| C-F | OCCC=CC[C](F)F + fluorine atom, [F] | 535.0 |
| C-H | OCCC=[C]CC(F)(F)F + hydrogen atom, [H] | 462.2 |
| C-H | OCC[C]=CCC(F)(F)F + hydrogen atom, [H] | 454.4 |
| O-H | [O]CCC=CCC(F)(F)F + hydrogen atom, [H] | 444.1 |
| C-C | [CH]=CCCO + [CH2]C(F)(F)F | 436.8 |
| C-C | [CH2]CO + [CH]=CCC(F)(F)F | 431.1 |
| C-O | hydroxyl radical, [OH] + [CH2]CC=CCC(F)(F)F | 399.5 |
| C-H | O[CH]CC=CCC(F)(F)F + hydrogen atom, [H] | 399.2 |
| C-H | OCCC=C[CH]C(F)(F)F + hydrogen atom, [H] | 374.7 |
| C-H | OC[CH]C=CCC(F)(F)F + hydrogen atom, [H] | 367.8 |
| C-C | [CH2]C=CCCO + F[C](F)F | 363.9 |
| C-C | [CH2]O + [CH2]C=CCC(F)(F)F | 307.0 |

OCCC=CC[SiH3]

| bond | radicals formed | bond dissociation enthalpy (kJ/mol) |
| --- | --- | --- |
| C-H | OCC[C]=CC[SiH3] + hydrogen atom, [H] | 454.7 |
| C-H | OCCC=[C]C[SiH3] + hydrogen atom, [H] | 451.7 |
| O-H | [O]CCC=CC[SiH3] + hydrogen atom, [H] | 444.2 |
| C-C | [CH2]CO + [CH]=CC[SiH3] | 429.0 |
| C-C | [CH]=CCCO + [CH2][SiH3] | 416.2 |
| C-O | hydroxyl radical, [OH] + [CH2]CC=CC[SiH3] | 400.2 |
| C-H | O[CH]CC=CC[SiH3] + hydrogen atom, [H] | 396.9 |
| Si-H | OCCC=CC[SiH2] + hydrogen atom, [H] | 384.9 |
| C-H | OC[CH]C=CC[SiH3] + hydrogen atom, [H] | 364.0 |
| C-H | OCCC=C[CH][SiH3] + hydrogen atom, [H] | 362.3 |
| C-Si | [CH2]C=CCCO + [SiH3] | 304.0 |
| C-C | [CH2]O + [CH2]C=CC[SiH3] | 303.0 |